## Computed proton affinity by substituent (gas phase, 298.15 K, machine-learned potential, ±0.03 eV)

{"substituent": "trifluoromethyl", "molecule": "CN(C)c1nc2ccc(C(F)(F)F)cc2[nH]1", "product": "CN(C)c1[nH]c2cc(C(F)(F)F)ccc2[nH+]1", "proton_affinity_ev": 10.023}
{"substituent": "chloro", "molecule": "CN(C)c1nc2ccc(Cl)cc2[nH]1", "product": "CN(C)c1[nH]c2cc(Cl)ccc2[nH+]1", "proton_affinity_ev": 10.151}
{"substituent": "ethynyl", "molecule": "C#Cc1ccc2nc(N(C)C)[nH]c2c1", "product": "C#Cc1ccc2[nH+]c(N(C)C)[nH]c2c1", "proton_affinity_ev": 10.210}
{"substituent": "acetoxy", "molecule": "CC(=O)Oc1ccc2nc(N(C)C)[nH]c2c1", "product": "CC(=O)Oc1ccc2[nH+]c(N(C)C)[nH]c2c1", "proton_affinity_ev": 10.308}
{"substituent": "vinyl", "molecule": "C=Cc1ccc2nc(N(C)C)[nH]c2c1", "product": "C=Cc1ccc2[nH+]c(N(C)C)[nH]c2c1", "proton_affinity_ev": 10.310}
{"substituent": "methylthio", "molecule": "CSc1ccc2nc(N(C)C)[nH]c2c1", "product": "CSc1ccc2[nH+]c(N(C)C)[nH]c2c1", "proton_affinity_ev": 10.327}
{"substituent": "methoxy", "molecule": "COc1ccc2nc(N(C)C)[nH]c2c1", "product": "COc1ccc2[nH+]c(N(C)C)[nH]c2c1", "proton_affinity_ev": 10.405}
{"substituent": "cyclopropyl", "molecule": "CN(C)c1nc2ccc(C3CC3)cc2[nH]1", "product": "CN(C)c1[nH]c2cc(C3CC3)ccc2[nH+]1", "proton_affinity_ev": 10.410}